## Calculated conformers (isolated molecules, atoms numbered as in the SMILES, hydrogens last, ±0.1 kcal/mol)

### CCC[P@H]P(C)C

conformer: shape | energy above the lowest (kcal/mol)
1: C1-C2-C3-P4 -176°; C2-C3-P4-P5 -73°; C3-P4-P5-C6 -155° | 0.00
2: C1-C2-C3-P4 178°; C2-C3-P4-P5 52°; C3-P4-P5-C6 165° | 0.03
3: C1-C2-C3-P4 178°; C2-C3-P4-P5 170°; C3-P4-P5-C6 88° | 0.20
4: C1-C2-C3-P4 -66°; C2-C3-P4-P5 -179°; C3-P4-P5-C6 -72° | 0.42
5: C1-C2-C3-P4 -66°; C2-C3-P4-P5 176°; C3-P4-P5-C6 -174° | 0.44

### CCC[P@H][SiH3]

1: C1-C2-C3-P4 178°; C2-C3-P4-Si5 171° | 0.00
2: C1-C2-C3-P4 -178°; C2-C3-P4-Si5 -79° | 0.14
3: C1-C2-C3-P4 -66°; C2-C3-P4-Si5 177° | 0.21
4: C1-C2-C3-P4 -62°; C2-C3-P4-Si5 -72° | 0.66
5: C1-C2-C3-P4 64°; C2-C3-P4-Si5 -100° | 0.71

### CCC[P@H]c1ccc(C#N)cc1

1: C1-C2-C3-P4 -179°; C2-C3-P4-C5 54°; C3-P4-C5-C6 -107° | 0.00
2: C1-C2-C3-P4 -179°; C2-C3-P4-C5 -76°; C3-P4-C5-C6 -81° | 0.42
3: C1-C2-C3-P4 66°; C2-C3-P4-C5 46°; C3-P4-C5-C6 76° | 0.46
4: C1-C2-C3-P4 178°; C2-C3-P4-C5 170°; C3-P4-C5-C6 -102° | 0.78
5: C1-C2-C3-P4 65°; C2-C3-P4-C5 -92°; C3-P4-C5-C6 -56° | 1.41